Proton affinities, calculated (gas phase, 298.15 K, machine-learned potential, ±2 kJ/mol)

CSC(C)CCl

ion formed,atom,proton affinity (kJ/mol)
C[SH+]C(C)CCl,S,840.5

NC1=CC1CCl

ion formed,atom,proton affinity (kJ/mol)
[NH3+]C1=CC1CCl,N,831.0

CN(C)c1nccc(C(C)(C)C)n1

ion formed,atom,proton affinity (kJ/mol)
CN(C)c1nccc(C(C)(C)C)[nH+]1,N,969.9
CN(C)c1nc(C(C)(C)C)cc[nH+]1,N,966.4
C[NH+](C)c1nccc(C(C)(C)C)n1,N,933.0

C#Cc1cc(C(N)=O)cc(C(=O)O)c1

ion formed,atom,proton affinity (kJ/mol)
C#Cc1cc(C(=O)O)cc(C(N)=[OH+])c1,O,875.2
C#Cc1cc(C(N)=O)cc(C(O)=[OH+])c1,O,811.5

CCOC1CCSC(O)C1

ion formed,atom,proton affinity (kJ/mol)
CC[OH+]C1CCSC(O)C1,O,887.2
CCOC1CC[SH+]C(O)C1,S,861.2

CSC1CN(OC(C)=O)CCO1

ion formed,atom,proton affinity (kJ/mol)
CSC1C[NH+](OC(C)=O)CCO1,N,917.8
C[SH+]C1CN(OC(C)=O)CCO1,S,880.9
CSC1CN(OC(C)=[OH+])CCO1,O,863.7
CSC1CN(OC(C)=O)CC[OH+]1,O,820.0

CS(=O)(=O)C(CC1CC1)C(=O)NCC(F)(F)F

ion formed,atom,proton affinity (kJ/mol)
CS(=O)(=O)C(CC1CC1)C(=[OH+])NCC(F)(F)F,O,865.0

C=CC(NC=CCC)C1CCC1

ion formed,atom,proton affinity (kJ/mol)
C=CC([NH2+]C=CCC)C1CCC1,N,948.8

CC(CCC(N)=O)c1ccccc1

ion formed,atom,proton affinity (kJ/mol)
CC(CCC(N)=[OH+])c1ccccc1,O,914.2

O=CC#CCF

ion formed,atom,proton affinity (kJ/mol)
[OH+]=CC#CCF,O,770.3